# Conformers, calculated (isolated molecules, atoms numbered as in the SMILES, hydrogens last, ±0.004 eV)

## CC(=O)Nc1onc([C@@](CO)(CB(O)O)C(N)=O)c1C(C)(C)C

| conformer | shape | relative energy (eV) |
| --- | --- | --- |
| 1 | C1-C2-N4-C5 -172°; C2-N4-C5-O6 110°; N7-C8-C9-C10 -129°; C8-C9-C10-O11 168°; C9-C10-O11-H30 63°; hydrogen bond O11-H···O18 2.05 Å; hydrogen bond O15-H···O11 2.03 Å | 0.000 |
| 2 | C1-C2-N4-C5 -172°; C2-N4-C5-O6 85°; N7-C8-C9-C10 13°; C8-C9-C10-O11 70°; C9-C10-O11-H30 78°; hydrogen bond O11-H···O14 2.12 Å; hydrogen bond O15-H···O18 1.83 Å | 0.032 |
| 3 | C1-C2-N4-C5 -175°; C2-N4-C5-O6 86°; N7-C8-C9-C10 6°; C8-C9-C10-O11 -178°; C9-C10-O11-H30 -100°; hydrogen bond O11-H···O14 2.28 Å; hydrogen bond O15-H···O18 1.84 Å | 0.069 |
| 4 | C1-C2-N4-C5 -3°; C2-N4-C5-O6 71°; N7-C8-C9-C10 119°; C8-C9-C10-O11 -44°; C9-C10-O11-H30 -180°; hydrogen bond O15-H···O18 1.77 Å; hydrogen bond N17-H···O11 1.99 Å | 0.155 |
| 5 | C1-C2-N4-C5 -3°; C2-N4-C5-O6 72°; N7-C8-C9-C10 -128°; C8-C9-C10-O11 65°; C9-C10-O11-H30 85°; hydrogen bond O11-H···O14 2.24 Å | 0.325 |

## CC[C@@H]1CCCC[C@@H]2[C@@H]1CC[C@@H]2C

| conformer | shape | relative energy (eV) |
| --- | --- | --- |
| 1 | C1-C2-C3-C4 -169° | 0.000 |
| 2 | C1-C2-C3-C4 -68° | 0.012 |
| 3 | C1-C2-C3-C4 50° | 0.084 |
| 4 | C1-C2-C3-C4 -69° | 0.096 |

## CC[C@@H]1CCCC[C@@H]2[C@H]1CC[C@@H]2C

| conformer | shape | relative energy (eV) |
| --- | --- | --- |
| 1 | C1-C2-C3-C4 -70° | 0.000 |
| 2 | C1-C2-C3-C4 61° | 0.020 |
| 3 | C1-C2-C3-C4 63° | 0.030 |
| 4 | C1-C2-C3-C4 -72° | 0.045 |
| 5 | C1-C2-C3-C4 -178° | 0.063 |